**Reaction thermochemistry, computed (isolated molecules, 298.15 K, ±3 kJ/mol)**

reaction: ΔH (kJ/mol), Gibbs energy of reaction (kJ/mol)
- NCC(=O)ON=CC1CCC1 + [H][H] (hydrogen) ⇌ NCC(=O)ONCC1CCC1: -77, -40
- NCC(=O)ON=CC1CCC1 + C (methane) ⇌ CCN (ethylamine) + O=CON=CC1CCC1: 37, 29
- NCC(=O)ON=CC1CCC1 + [H][H] (hydrogen) ⇌ CCC(C)C=NOC(=O)CN: -147, -119
- NCC(=O)ON=CC1CCC1 + C (methane) ⇌ CC(=O)ON=CC1CCC1 + CN (methylamine): 19, 11
- NCC(=O)ON=CC1CCC1 + ClCl (chlorine) ⇌ NC(Cl)C(=O)ON=CC1CCC1 + Cl (hydrogen chloride): -127, -122
- NCC(=O)ON=CC1CCC1 + ClCl (chlorine) ⇌ NCC(=O)ON=CC1CC(Cl)C1 + Cl (hydrogen chloride): -131, -130
- NCC(=O)ON=CC1CCC1 + [H][H] (hydrogen) ⇌ CCCCC=NOC(=O)CN: -141, -109